Isomers of C15H26N4O2S, computed (gas phase, 298.15 K, from a machine-learned potential, ±4 kJ/mol)

isomer                                                         relative enthalpy (kJ/mol)
C[C@@H]1CSC[C@@H]2CCC[C@@](Cc3noc(N(C)C)n3)(NO)[C@H]21         224.0
CN(C)[C@@H]1C[C@@H]1C[C@]12CCC[C@H]1[C@@](/C=N\O)(/C=N/O)NCS2  481.2
C[C@@H]1CC[C@@H]([C@@](C)(CN)c2ccc(S(N)(=O)=O)cc2CN)N1         60.0
CC(=O)[C@@H]1C[C@@H](S)N[C@H]2CCNC[C@]21C(=O)N[C@@H]1CCNC1     0.0
CC(=O)N[C@@H]1C[C@@H](NCc2ncon2)SCC[C@@H]1C(C)(C)C             87.3
C[C@@H](c1nc(C(C)(C)C)ns1)[C@@H]1CCC[C@@](/C=N/O)(NO)C1        236.4
NCOC[C@@H](CO[C@H]1CC[C@H]2CCSC[C@@H]2C1)c1nc[nH]n1            46.0
CC(C)N1CCC[C@@H]2SCC[C@@]21OCCN(C)c1ncon1                      190.6